Reaction thermochemistry, computed (gas phase, 298.15 K, from a machine-learned potential, ±0.7 kcal/mol)

| reaction | type | reaction enthalpy (kcal/mol) |
| --- | --- | --- |
| COC1CCC(C#N)C1 + ClCl → COC1CC(C#N)CC1Cl + Cl | chlorination of a saturated carbon | -30.3 |
| COC1CCC(C#N)C1 + ClCl → N#CC1CCC(OCCl)C1 + Cl | chlorination of a saturated carbon | -31.9 |
| COC1CCC(C#N)C1 + C → C#N + COC1CCC(C)C1 | exchange of groups with methane | 10.0 |
| COC1CCC(C#N)C1 + O → COC1CCC(C(N)=O)C1 | addition of water to the C≡N bond | -18.7 |
| COC1CCC(C(C)(C)C)C1 + ClCl → COC1CC(C(C)(C)C)CC1Cl + Cl | chlorination of a saturated carbon | -31.7 |
| COC1CCC(C(C)(C)C)C1 + C → CC + COC1CCC(C(C)C)C1 | exchange of groups with methane | 4.4 |
| COC1CCC(C(C)(C)C)C1 + ClCl → COC1CCC(C(C)(C)C)C1Cl + Cl | chlorination of a saturated carbon | -31.5 |
| COC1CCC(C(F)F)C1 + ClCl → FC(F)C1CCC(OCCl)C1 + Cl | chlorination of a saturated carbon | -32.1 |
| COC1CCC(C(F)F)C1 + ClCl → COC1CC(Cl)C(C(F)F)C1 + Cl | chlorination of a saturated carbon | -29.5 |
| COC1CCC(C(F)F)C1 + C → COC1CCC(C)C1 + FCF | exchange of groups with methane | 10.6 |
| COC1CCC(C2CC2)C1 + [H][H] → COC1CCC(C(C)C)C1 | opening of the three-membered ring with hydrogen | -37.2 |
| COC1CCC(C2CC2)C1 + ClCl → COC1CCC(C2CC2Cl)C1 + Cl | chlorination of a saturated carbon | -28.7 |
| COC1CCC(C2CC2)C1 + ClCl → COC1CC(C2CC2)CC1Cl + Cl | chlorination of a saturated carbon | -31.4 |
| COC1CCC(C2CC2)C1 + [H][H] → CCCC1CCC(OC)C1 | opening of the three-membered ring with hydrogen | -35.8 |
| COC1CCC(CC(C)=O)C1 + NO → COC1CCC(CC(C)=NO)C1 + O | oxime formation | -10.4 |
| COC1CCC(CC(C)=O)C1 + CO → COC1CCC(CC(C)(O)OC)C1 | addition of methanol to the carbonyl group | -7.3 |
| COC1CCC(CC(C)=O)C1 + ClCl → COC1CC(Cl)C(CC(C)=O)C1 + Cl | chlorination of a saturated carbon | -32.5 |
| COC1CCC(CC(C)=O)C1 + C → CC + COC1CCC(CC=O)C1 | exchange of groups with methane | 9.9 |
| COC1CCC(CO)C1 + ClCl → COC1CCC(Cl)(CO)C1 + Cl | chlorination of a saturated carbon | -32.7 |
| COC1CCC(CO)C1 → COC1CCC(C=O)C1 + [H][H] | loss of hydrogen from the alcohol | 17.6 |
| COC1CCC(CO)C1 → C=C1CCC(OC)C1 + O | loss of water | 8.8 |
| COC1CCC(CO)C1 + C → CO + COC1CCC(C)C1 | exchange of groups with methane | 7.9 |
| COC1CCC(F)C1 + ClCl → COC1CC(F)C(Cl)C1 + Cl | chlorination of a saturated carbon | -29.1 |
| COC1CCC(F)C1 + ClCl → COC1CC(F)CC1Cl + Cl | chlorination of a saturated carbon | -29.0 |
| COC1CCC(OC(C)=O)C1 + C → CC + COC1CCC(OC=O)C1 | exchange of groups with methane | 9.9 |
| COC1CCC(OC(C)=O)C1 + O → CC(=O)O + COC1CCC(O)C1 | hydrolysis of the C(=O)-O bond | 3.0 |
| COC1CCC(OC(C)=O)C1 + ClCl → COC1(Cl)CCC(OC(C)=O)C1 + Cl | chlorination of a saturated carbon | -34.6 |
| COC1CCC(OC(C)=O)C1 + ClCl → COC1CCC(Cl)(OC(C)=O)C1 + Cl | chlorination of a saturated carbon | -29.6 |